# Isomers (calculated, isolated molecules, 298.15 K)

## C14H21N3O6S (±1.4 kJ/mol)

isomer,relative enthalpy (kJ/mol)
CN(CC(=O)c1ccccc1)[C@@H]([C@]1(NO)CCOCO1)S(N)(=O)=O,0
CN(CC(=O)c1ccccc1)[C@@H]([C@@]1(NO)CCOCO1)S(N)(=O)=O,3

## C10H9N5O7 (±1.3 kJ/mol)

isomer,relative enthalpy (kJ/mol)
CC(=O)N(C(=O)OC(=O)O)C(=O)[C@@]1(O)[C@@H](C#N)NCN1C#N,0
CC(=O)N(C(=O)OC(=O)O)C(=O)[C@@]1(O)[C@H](C#N)NCN1C#N,17

## C5H8O2S (±0.8 kJ/mol)

isomer,relative enthalpy (kJ/mol)
CC(=O)/C=C/OCS,0
CC(=O)/C=C\OCS,8

## C7H7NO2 (±0.8 kJ/mol)

isomer,relative enthalpy (kJ/mol)
C#CCC(=O)/C=C/C(N)=O,0
C#CCC(=O)/C=C\C(N)=O,10

## C8H16FN3OS2 (±1 kJ/mol)

isomer,relative enthalpy (kJ/mol)
C[C@@H](CF)[C@@H]1NCS[C@H](N)[C@@H]1S/C=N/O,0
C[C@@H](CF)[C@@H]1NCS[C@H](N)[C@H]1S/C=N\O,2
C[C@@H](CF)[C@@H]1NCS[C@H](N)[C@H]1S/C=N/O,8
C[C@@H](CF)[C@@H]1NCS[C@@H](N)[C@H]1S/C=N/O,11

## C16H16N2 (±3 kJ/mol)

isomer,relative enthalpy (kJ/mol)
NCc1ccc2c(Cc3ccccc3)c[nH]c2c1,0
Nc1ccc(/N=C/C=C/Cc2ccccc2)cc1,89
Nc1ccc([C@H]2[C@@H]3[C@H](c4ccc(N)cc4)[C@H]23)cc1,192